# Torsional profiles (calculated, gas phase, the rest relaxed at each angle, atoms numbered as in the SMILES, hydrogens last, from a machine-learned potential, ±0.4 kJ/mol)

## C=C(/C=C/C#CC)[N+](=O)[O-]

| C1-C2-N8-O9 angle (degrees) | energy (kJ/mol) |
| --- | --- |
| 0 | 0 |
| 60 | 9 |
| 120 | 9 |
| 180 | 0 |
| 240 | 9 |
| 300 | 9 |

## N=C(Br)CCl

| N1-C2-C4-Cl5 angle (degrees) | energy (kJ/mol) |
| --- | --- |
| 0 | 1 |
| 60 | 10 |
| 120 | 0 |
| 180 | 13 |
| 240 | 0 |
| 300 | 10 |

## NC(=O)c1cccnc1

| N1-C2-C4-C5 angle (degrees) | energy (kJ/mol) |
| --- | --- |
| 0 | 5 |
| 60 | 11 |
| 120 | 10 |
| 180 | 1 |
| 240 | 10 |
| 300 | 11 |